Computed geometry (gas phase, Å, at the energy minimum):

45
C18H22N4O
C -1.02 -0.52 2.39
N -0.41 0.85 0.44
N 1.77 0.11 -2.78
H -2.00 -0.61 1.92
C -0.37 -3.02 2.80
H 2.48 -0.15 -4.66
C -1.92 1.17 -4.51
N -1.47 1.10 -1.63
H -2.78 1.44 -3.91
H -0.29 -3.94 2.23
H -1.06 0.83 -7.77
H -1.20 -0.45 3.46
H 0.11 -1.80 1.03
C 1.27 0.96 3.86
C -2.04 1.17 -5.88
C 1.93 -0.31 4.41
H -2.98 1.44 -6.33
C -0.39 0.79 1.90
H 0.10 -1.35 4.87
O -2.62 1.41 0.28
C -0.17 -1.71 2.08
C 0.39 0.47 -4.72
N 0.72 0.44 -1.98
H 2.23 -0.11 5.44
H 1.78 -2.58 2.61
H 1.91 1.80 4.13
C -1.54 1.13 -0.22
C 1.07 -1.57 4.41
H -2.36 1.33 -2.03
C 1.05 0.99 2.34
H 1.68 0.23 1.86
H 0.40 0.60 -0.12
C 0.26 0.48 -6.13
H 1.11 0.21 -6.74
C 1.61 0.12 -4.07
H 0.32 1.13 4.38
H 1.54 -2.31 5.06
C -0.95 0.82 -6.69
H 1.38 1.95 1.94
C -0.44 0.77 -2.49
H -1.00 1.62 2.26
C 0.87 -2.21 3.06
C -0.69 0.82 -3.91
H 2.85 -0.50 3.86
H -1.12 -3.04 3.58
SMILES: O=C(Nc1nncc2ccccc12)N[C@@H]1CCCC[C@H]2C[C@H]2C1

36
C14H12N6O4
C 0.34 -0.52 1.29
N 0.36 -1.78 1.78
C -1.53 1.27 0.94
N -0.20 3.56 -2.08
H 1.92 2.24 -5.07
H -2.22 -3.50 3.05
N 1.56 0.09 0.90
C 0.73 1.71 -3.34
O 2.58 -0.59 0.98
C 1.15 3.96 -4.03
O -2.23 1.88 1.73
H -1.48 2.80 -0.37
C -0.59 1.29 -1.38
H -0.29 -3.09 4.62
H -2.80 -1.05 2.02
H 0.21 5.44 -2.77
O 1.04 -4.02 3.32
H -0.61 -4.81 4.30
H 1.59 4.69 -4.69
C 1.33 2.61 -4.24
N -1.29 1.81 -0.31
C -0.96 -0.04 1.31
C 0.82 0.29 -3.41
C -0.28 -3.87 3.86
C -1.74 -1.09 1.86
N 0.22 -0.51 -2.57
H 1.64 -4.22 4.04
H 1.39 -0.18 -4.20
C 0.37 4.38 -2.94
H 1.20 -2.33 1.93
O 1.52 1.25 0.49
C -0.01 2.24 -2.28
C -1.19 -3.50 2.71
C -0.90 -2.15 2.14
N -0.51 -0.00 -1.54
H -1.10 -4.26 1.93
SMILES: O=C(Nc1nncc2cccnc12)c1cc(CCO)[nH]c1[N+](=O)[O-]

23
C9H6N6O2
N -1.28 -0.10 -2.11
N 0.75 -0.77 3.17
H -0.98 1.35 -4.90
H 1.19 0.43 1.26
N -1.68 0.12 -3.37
O -1.33 -1.23 0.32
C 0.54 -1.47 4.35
C -0.19 0.63 -1.79
C -0.53 -2.28 4.18
N 1.64 1.64 -0.67
H -1.74 -0.75 -1.50
C -0.18 -1.19 2.38
N 1.96 2.37 -1.76
H -1.06 -2.98 4.80
H 1.16 -1.34 5.21
C 0.63 0.80 -0.65
C 0.13 1.39 -2.93
O -1.00 -2.11 2.91
H 1.54 2.87 -3.69
C -0.42 -0.77 0.97
C -0.85 1.01 -3.88
N 0.49 0.15 0.58
C 1.23 2.25 -2.85
SMILES: O=C(Nc1nncc2cn[nH]c12)c1ncco1